# Electron affinities of radicals (computed, gas phase, 298.15 K, ±2 kJ/mol)

radical: anion; electron affinity (kJ/mol)
C[C](N)C(=O)OCC(C)C: C[C-](N)C(=O)OCC(C)C; 92
CC(C)COC(=O)C(C)[NH]: CC(C)COC(=O)C(C)[NH-]; 123
[CH2]S(=O)(=O)N1CCN(C2CC2)CC1: [CH2-]S(=O)(=O)N1CCN(C2CC2)CC1; 217